**Conformers, computed (gas phase, atoms numbered as in the SMILES, hydrogens last, ±0.4 kJ/mol)**

C[S@@](=O)[C@@](N)(O)Cc1ccncc1:

{"conformer": "1", "shape": "C1-S2-C4-N5 176°; S2-C4-N5-H17 56°; S2-C4-O6-H19 -44°; S2-C4-C7-C8 169°; C4-C7-C8-C9 -98°; hydrogen bond O6-H···O3 2.12 Å", "delta_e_kj_per_mol": 0.0}
{"conformer": "2", "shape": "C1-S2-C4-N5 175°; S2-C4-N5-H17 53°; S2-C4-O6-H19 -41°; S2-C4-C7-C8 43°; C4-C7-C8-C9 51°; hydrogen bond O6-H···O3 2.05 Å", "delta_e_kj_per_mol": 3.6}
{"conformer": "3", "shape": "C1-S2-C4-N5 78°; S2-C4-N5-H17 67°; S2-C4-O6-H19 44°; S2-C4-C7-C8 -176°; C4-C7-C8-C9 83°; hydrogen bond O6-H···O3 2.17 Å", "delta_e_kj_per_mol": 5.0}
{"conformer": "4", "shape": "C1-S2-C4-N5 -67°; S2-C4-N5-H17 -34°; S2-C4-O6-H19 -95°; S2-C4-C7-C8 170°; C4-C7-C8-C9 79°; hydrogen bond N5-H···O3 2.17 Å", "delta_e_kj_per_mol": 5.1}
{"conformer": "5", "shape": "C1-S2-C4-N5 -67°; S2-C4-N5-H17 -43°; S2-C4-O6-H19 163°; S2-C4-C7-C8 -170°; C4-C7-C8-C9 -85°", "delta_e_kj_per_mol": 7.8}

NN[C@@H]1[C@@H](C(N)=O)CCC[C@@H]1O:

{"conformer": "1", "shape": "H13-N1-N2-C3 -86°; N1-N2-C3-C4 56°; C3-C4-C5-N6 107°; C4-C5-N6-H18 177°; C10-C11-O12-H27 -160°; N2 on C3 equatorial; C5 on C4 equatorial; O12 on C11 axial; hydrogen bond N1-H···O7 2.23 Å", "delta_e_kj_per_mol": 0.0}
{"conformer": "2", "shape": "H13-N1-N2-C3 84°; N1-N2-C3-C4 -165°; C3-C4-C5-N6 -164°; C4-C5-N6-H18 -175°; C10-C11-O12-H27 -165°; N2 on C3 equatorial; C5 on C4 equatorial; O12 on C11 axial", "delta_e_kj_per_mol": 6.2}
{"conformer": "3", "shape": "H13-N1-N2-C3 -83°; N1-N2-C3-C4 -165°; C3-C4-C5-N6 -154°; C4-C5-N6-H18 -1°; C10-C11-O12-H27 -158°; N2 on C3 equatorial; C5 on C4 equatorial; O12 on C11 axial", "delta_e_kj_per_mol": 7.5}
{"conformer": "4", "shape": "H13-N1-N2-C3 -154°; N1-N2-C3-C4 -159°; C3-C4-C5-N6 116°; C4-C5-N6-H18 178°; C10-C11-O12-H27 -163°; N2 on C3 equatorial; C5 on C4 equatorial; O12 on C11 axial; hydrogen bond N2-H···O7 1.98 Å", "delta_e_kj_per_mol": 8.5}
{"conformer": "5", "shape": "H13-N1-N2-C3 -83°; N1-N2-C3-C4 -74°; C3-C4-C5-N6 -174°; C4-C5-N6-H18 12°; C10-C11-O12-H27 158°; N2 on C3 axial; C5 on C4 axial; O12 on C11 equatorial; hydrogen bond N2-H···O12 2.26 Å", "delta_e_kj_per_mol": 23.2}

NN[C@@H]1[C@@H](O)CCC[C@H]1C(N)=O:

{"conformer": "1", "shape": "H13-N1-N2-C3 -153°; N1-N2-C3-C4 75°; C3-C4-O5-H18 -41°; C8-C9-C10-N11 18°; C9-C10-N11-H26 -10°; N2 on C3 equatorial; O5 on C4 equatorial; C10 on C9 equatorial; hydrogen bond N1-H···O12 2.23 Å", "delta_e_kj_per_mol": 0.0}
{"conformer": "2", "shape": "H13-N1-N2-C3 160°; N1-N2-C3-C4 -67°; C3-C4-O5-H18 -39°; C8-C9-C10-N11 -75°; C9-C10-N11-H26 1°; N2 on C3 equatorial; O5 on C4 equatorial; C10 on C9 equatorial; hydrogen bond N2-H···O12 2.24 Å", "delta_e_kj_per_mol": 5.0}
{"conformer": "3", "shape": "H13-N1-N2-C3 37°; N1-N2-C3-C4 74°; C3-C4-O5-H18 -30°; C8-C9-C10-N11 -87°; C9-C10-N11-H26 8°; N2 on C3 equatorial; O5 on C4 equatorial; C10 on C9 equatorial", "delta_e_kj_per_mol": 12.0}
{"conformer": "4", "shape": "H13-N1-N2-C3 36°; N1-N2-C3-C4 -82°; C3-C4-O5-H18 179°; C8-C9-C10-N11 -176°; C9-C10-N11-H26 -21°; N2 on C3 equatorial; O5 on C4 equatorial; C10 on C9 equatorial; hydrogen bond N1-H···O5 2.14 Å", "delta_e_kj_per_mol": 14.3}
{"conformer": "5", "shape": "H13-N1-N2-C3 25°; N1-N2-C3-C4 -83°; C3-C4-O5-H18 -87°; C8-C9-C10-N11 -175°; C9-C10-N11-H26 -23°; N2 on C3 equatorial; O5 on C4 equatorial; C10 on C9 equatorial; hydrogen bond N1-H···O5 2.29 Å", "delta_e_kj_per_mol": 21.1}

NN[C@@H]1[C@H](O)CCC[C@@H]1C(N)=O:

{"conformer": "1", "shape": "H13-N1-N2-C3 86°; N1-N2-C3-C4 -59°; C3-C4-O5-H18 -49°; C8-C9-C10-N11 96°; C9-C10-N11-H26 179°; N2 on C3 equatorial; O5 on C4 axial; C10 on C9 axial; hydrogen bond O5-H···O12 1.80 Å", "delta_e_kj_per_mol": 0.0}
{"conformer": "2", "shape": "H13-N1-N2-C3 -77°; N1-N2-C3-C4 -58°; C3-C4-O5-H18 -46°; C8-C9-C10-N11 96°; C9-C10-N11-H26 179°; N2 on C3 equatorial; O5 on C4 axial; C10 on C9 axial; hydrogen bond O5-H···O12 1.79 Å", "delta_e_kj_per_mol": 6.4}
{"conformer": "3", "shape": "H13-N1-N2-C3 -80°; N1-N2-C3-C4 -176°; C3-C4-O5-H18 40°; C8-C9-C10-N11 -51°; C9-C10-N11-H26 -174°; N2 on C3 equatorial; O5 on C4 axial; C10 on C9 axial; hydrogen bond N1-H···O12 2.25 Å; hydrogen bond N11-H···O5 2.03 Å", "delta_e_kj_per_mol": 10.2}
{"conformer": "4", "shape": "H13-N1-N2-C3 -82°; N1-N2-C3-C4 -76°; C3-C4-O5-H18 -174°; C8-C9-C10-N11 -96°; C9-C10-N11-H26 174°; N2 on C3 axial; O5 on C4 equatorial; C10 on C9 equatorial; hydrogen bond N1-H···O5 2.10 Å", "delta_e_kj_per_mol": 10.3}